# Computed electron affinities of radicals (isolated molecules, 298.15 K, machine-learned potential, ±0.5 kcal/mol)

| radical | anion | electron affinity (kcal/mol) |
| --- | --- | --- |
| O=CC1C[C](O)C(=O)O1 | O=CC1C[C-](O)C(=O)O1 | 38.1 |
| O=C[C]1CC(O)C(=O)O1 | O=C[C-]1CC(O)C(=O)O1 | 49.2 |
| [O]Cc1ccc(-c2ccncc2)cc1 | [O-]Cc1ccc(-c2ccncc2)cc1 | 55.4 |
| C=Cc1cncc(C[O])c1 | C=Cc1cncc(C[O-])c1 | 56.1 |
| [O]C1CC(C=O)OC1=O | O=CC1CC([O-])C(=O)O1 | 73.0 |